**Bond lengths and angles, calculated (gas phase, atoms numbered as in the SMILES, hydrogens last)**

C[Si](C)(C)Cc1cccc([SiH3])c1:

bond	length (Å)
C1-Si2	1.869
Si2-C3	1.867
Si2-C4	1.867
Si2-C5	1.889
C5-C6	1.500
C6:C7	1.397
C7:C8	1.390
C8:C9	1.390
C9:C10	1.399
C10-Si11	1.862
C10:C12	1.399
C12:C6	1.396

angle	value (degrees)
C1-Si2-C3	110.1
C1-Si2-C4	110.1
C1-Si2-C5	108.5
C3-Si2-C4	109.8
C3-Si2-C5	109.2
C4-Si2-C5	109.2
Si2-C5-C6	112.5
C5-C6-C7	121.0
C5-C6-C12	121.0
C7-C6-C12	118.0
C6-C7-C8	120.9
C7-C8-C9	120.2
C8-C9-C10	120.3
C9-C10-Si11	121.0

C=CC(=O)OCCC:

bond	length (Å)
C1=C2	1.332
C2-C3	1.482
C3=O4	1.206
C3-O5	1.343
O5-C6	1.439
C6-C7	1.510
C7-C8	1.522

angle	value (degrees)
C1-C2-C3	120.3
C2-C3-O4	125.5
C2-C3-O5	110.7
O4-C3-O5	123.8
C3-O5-C6	114.9
O5-C6-C7	107.6
C6-C7-C8	112.9

O=C(CCCl)/N=C\Cl:

bond	length (Å)
O1=C2	1.203
C2-C3	1.506
C3-C4	1.512
C4-Cl5	1.784
C2-N6	1.415
N6=C7	1.251
C7-Cl8	1.744

angle	value (degrees)
O1-C2-C3	124.7
O1-C2-N6	121.5
C3-C2-N6	113.7
C2-C3-C4	111.0
C3-C4-Cl5	109.9
C2-N6-C7	121.9
N6-C7-Cl8	125.1

FC(F)(F)[C@@H]1CNCCO1:

bond	length (Å)
F1-C2	1.331
C2-F3	1.342
C2-F4	1.334
C2-C5	1.514
C5-C6	1.520
C6-N7	1.458
N7-C8	1.458
C8-C9	1.513
C9-O10	1.423
O10-C5	1.407

angle	value (degrees)
F1-C2-F3	107.6
F1-C2-F4	107.7
F1-C2-C5	111.6
F3-C2-F4	107.4
F3-C2-C5	109.7
F4-C2-C5	112.6
C2-C5-C6	112.2
C2-C5-O10	106.6
C6-C5-O10	111.2
C5-C6-N7	107.1
C6-N7-C8	110.2
N7-C8-C9	108.0
C8-C9-O10	110.7
C9-O10-C5	111.0

O=C1N[C@@H]([SiH3])[C@@H]1C1CCC1:

bond	length (Å)
O1=C2	1.204
C2-N3	1.367
N3-C4	1.475
C4-Si5	1.878
C4-C6	1.564
C6-C7	1.509
C7-C8	1.547
C8-C9	1.544
C9-C10	1.545
C6-C2	1.540
C10-C7	1.548

angle	value (degrees)
O1-C2-N3	132.6
O1-C2-C6	135.7
N3-C2-C6	91.7
C2-N3-C4	95.9
N3-C4-Si5	115.1
N3-C4-C6	86.8
Si5-C4-C6	116.5
C4-C6-C7	116.6
C4-C6-C2	85.7
C7-C6-C2	116.0
C6-C7-C8	118.4
C6-C7-C10	119.3
C8-C7-C10	88.2
C7-C8-C9	88.1

O=C1N[C@@H]([SiH3])[C@H]1C1CCC1:

bond	length (Å)
O1=C2	1.203
C2-N3	1.369
N3-C4	1.476
C4-Si5	1.884
C4-C6	1.567
C6-C7	1.507
C7-C8	1.546
C8-C9	1.545
C9-C10	1.545
C6-C2	1.539
C10-C7	1.548

angle	value (degrees)
O1-C2-N3	132.8
O1-C2-C6	135.5
N3-C2-C6	91.7
C2-N3-C4	95.8
N3-C4-Si5	114.9
N3-C4-C6	86.7
Si5-C4-C6	120.1
C4-C6-C7	119.9
C4-C6-C2	85.7
C7-C6-C2	115.0
C6-C7-C8	117.9
C6-C7-C10	119.2
C8-C7-C10	88.1
C7-C8-C9	88.2